Conformers (calculated, isolated molecules, atoms numbered as in the SMILES, hydrogens last, from a machine-learned potential, ±0.1 kcal/mol)

**COc1nnc(OC)c(CCC[C@@H]2CC[C@@H]3S[C@@H]3C2)n1**

conformer,shape,relative energy (kcal/mol)
1,C1-O2-C3-N4 0°; N5-C6-O7-C8 0°; C6-C9-C10-C11 77°; C9-C10-C11-C12 58°; C10-C11-C12-C13 56°,0.00
2,C1-O2-C3-N4 -1°; N5-C6-O7-C8 0°; C6-C9-C10-C11 -72°; C9-C10-C11-C12 -53°; C10-C11-C12-C13 -55°,0.15
3,C1-O2-C3-N4 0°; N5-C6-O7-C8 1°; C6-C9-C10-C11 64°; C9-C10-C11-C12 63°; C10-C11-C12-C13 -73°,0.24
4,C1-O2-C3-N4 0°; N5-C6-O7-C8 -1°; C6-C9-C10-C11 82°; C9-C10-C11-C12 179°; C10-C11-C12-C13 176°,0.65
5,C1-O2-C3-N4 0°; N5-C6-O7-C8 0°; C6-C9-C10-C11 80°; C9-C10-C11-C12 -177°; C10-C11-C12-C13 -57°,0.90

**NCCCCc1ccncc1**

conformer,shape,relative energy (kcal/mol)
1,H12-N1-C2-C3 -177°; N1-C2-C3-C4 64°; C2-C3-C4-C5 -177°; C3-C4-C5-C6 64°; C4-C5-C6-C7 69°,0.00
2,H12-N1-C2-C3 -69°; N1-C2-C3-C4 -64°; C2-C3-C4-C5 179°; C3-C4-C5-C6 64°; C4-C5-C6-C7 73°,0.09
3,H12-N1-C2-C3 -63°; N1-C2-C3-C4 -54°; C2-C3-C4-C5 -59°; C3-C4-C5-C6 -59°; C4-C5-C6-C7 -64°,0.10
4,H12-N1-C2-C3 -178°; N1-C2-C3-C4 178°; C2-C3-C4-C5 180°; C3-C4-C5-C6 -65°; C4-C5-C6-C7 -75°,0.11
5,H12-N1-C2-C3 -179°; N1-C2-C3-C4 54°; C2-C3-C4-C5 58°; C3-C4-C5-C6 176°; C4-C5-C6-C7 83°,0.13